Tautomeric equilibria, computed (gas phase, 298.15 K, ±0.02 eV)

{"tautomer_a": "CC=CC(=O)C(O)=CCO", "tautomer_b": "C=CCC(=O)C(=O)CCO", "delta_h_a_to_b_ev": 0.016, "delta_g_a_to_b_ev": 0.020, "b_at_equilibrium": 32}
{"tautomer_a": "C=CCC(=O)C(O)=CCO", "tautomer_b": "C=CCC(=O)C(=O)CCO", "delta_h_a_to_b_ev": -0.188, "delta_g_a_to_b_ev": -0.189, "b_at_equilibrium": ">99"}
{"tautomer_a": "C=CC=C(O)C(=O)CCO", "tautomer_b": "C=CCC(=O)C(=O)CCO", "delta_h_a_to_b_ev": 0.170, "delta_g_a_to_b_ev": 0.120, "b_at_equilibrium": "<1"}
{"tautomer_a": "CC=CC(=O)C(=O)CCO", "tautomer_b": "C=CCC(=O)C(=O)CCO", "delta_h_a_to_b_ev": 0.206, "delta_g_a_to_b_ev": 0.199, "b_at_equilibrium": "<1"}
{"tautomer_a": "C=CC=C(O)C=O", "tautomer_b": "C=CCC(=O)C=O", "delta_h_a_to_b_ev": 0.241, "delta_g_a_to_b_ev": 0.187, "b_at_equilibrium": "<1"}
{"tautomer_a": "CC=CC(=O)C=O", "tautomer_b": "C=CCC(=O)C=O", "delta_h_a_to_b_ev": 0.206, "delta_g_a_to_b_ev": 0.201, "b_at_equilibrium": "<1"}
{"tautomer_a": "C=C(O)C(=O)C(=O)C1CO1", "tautomer_b": "CC(=O)C(=O)C(=O)C1CO1", "delta_h_a_to_b_ev": -0.145, "delta_g_a_to_b_ev": -0.200, "b_at_equilibrium": ">99"}
{"tautomer_a": "C=C(O)C(=O)C(O)=C1CO1", "tautomer_b": "CC(=O)C(=O)C(=O)C1CO1", "delta_h_a_to_b_ev": -0.665, "delta_g_a_to_b_ev": -0.733, "b_at_equilibrium": ">99"}
{"tautomer_a": "CC(=O)C(=O)C(O)=C1CO1", "tautomer_b": "CC(=O)C(=O)C(=O)C1CO1", "delta_h_a_to_b_ev": -0.325, "delta_g_a_to_b_ev": -0.354, "b_at_equilibrium": ">99"}
{"tautomer_a": "CC(=O)C(=O)C(O)=Cc1ccccc1", "tautomer_b": "CC(=O)C(=O)C(=O)Cc1ccccc1", "delta_h_a_to_b_ev": 0.154, "delta_g_a_to_b_ev": 0.110, "b_at_equilibrium": 1}
{"tautomer_a": "C=C(O)C(=O)C(=O)Cc1ccccc1", "tautomer_b": "CC(=O)C(=O)C(=O)Cc1ccccc1", "delta_h_a_to_b_ev": -0.110, "delta_g_a_to_b_ev": -0.171, "b_at_equilibrium": ">99"}
{"tautomer_a": "C=C(O)C(=O)C(O)=Cc1ccccc1", "tautomer_b": "CC(=O)C(=O)C(=O)Cc1ccccc1", "delta_h_a_to_b_ev": -0.138, "delta_g_a_to_b_ev": -0.225, "b_at_equilibrium": ">99"}
{"tautomer_a": "C=C(O)C(=O)C(=O)F", "tautomer_b": "CC(=O)C(=O)C(=O)F", "delta_h_a_to_b_ev": -0.123, "delta_g_a_to_b_ev": -0.185, "b_at_equilibrium": ">99"}
{"tautomer_a": "C=C(O)C(=O)C(=O)S(C)=O", "tautomer_b": "CC(=O)C(=O)C(=O)S(C)=O", "delta_h_a_to_b_ev": -0.266, "delta_g_a_to_b_ev": -0.289, "b_at_equilibrium": ">99"}
{"tautomer_a": "C=C(O)C(=O)C(C)(C)C", "tautomer_b": "CC(=O)C(=O)C(C)(C)C", "delta_h_a_to_b_ev": -0.279, "delta_g_a_to_b_ev": -0.323, "b_at_equilibrium": ">99"}
{"tautomer_a": "C=C(O)C(=O)C1CO1", "tautomer_b": "CC(=O)C(=O)C1CO1", "delta_h_a_to_b_ev": -0.200, "delta_g_a_to_b_ev": -0.240, "b_at_equilibrium": ">99"}
{"tautomer_a": "CC(=O)C(O)=C1CO1", "tautomer_b": "CC(=O)C(=O)C1CO1", "delta_h_a_to_b_ev": -0.419, "delta_g_a_to_b_ev": -0.439, "b_at_equilibrium": ">99"}
{"tautomer_a": "C=C(O)C(O)=C1CO1", "tautomer_b": "CC(=O)C(=O)C1CO1", "delta_h_a_to_b_ev": -1.114, "delta_g_a_to_b_ev": -1.124, "b_at_equilibrium": ">99"}